Computed electron affinities of radicals (isolated molecules, 298.15 K, from a machine-learned potential, ±2 kJ/mol):

radical,anion,electron affinity (kJ/mol)
CSCC#C[CH]S(C)(=O)=O,CSCC#C[CH-]S(C)(=O)=O,238.5
[CH2]S(=O)(=O)CC#CCSC,[CH2-]S(=O)(=O)CC#CCSC,243.2